Acidities, computed (gas phase, 298.15 K, ±0.5 kcal/mol)

Cc1cc(Br)nc(S(C)(=O)=O)c1:

ion formed: atom, deprotonation enthalpy (kcal/mol)
[CH2-]S(=O)(=O)c1cc(C)cc(Br)n1: C, 359.5

C#CCOc1cccc(C2CC2)c1:

[C-]#CCOc1cccc(C2CC2)c1: C, 368.2

C#CCCOC(=S)Cc1ccc(C#N)cc1:

[C-]#CCCOC(=S)Cc1ccc(C#N)cc1: C, 364.3

O=[N+]([O-])c1ccc(O)s1:

O=[N+]([O-])c1ccc([O-])s1: O, 312.9

N#Cc1cccc(C(=O)N2CC(C#N)CCCC2N)c1:

N#Cc1cccc(C(=O)N2C[C-](C#N)CCCC2N)c1: C, 353.2

N#Cc1cccc2cc[nH]c12:

N#Cc1cccc2cc[n-]c12: N, 339.4

O=C1C=CC=CC1c1ccco1:

O=c1cccc[c-]1-c1ccco1: C, 316.5